# Geometry and vibrations of CS[C@@]1(OC[C@@]23CCC[C@@H]2CNCN3)CCC[C@H](C)C1, C16H30N2OS, computed (gas phase, Å, at the energy minimum)

50
C16H30N2OS
H 1.442 2.359 1.027
H -0.346 0.618 -1.638
C 0.213 4.067 1.385
H -0.151 5.074 -1.753
H -0.585 -4.305 -0.076
C -0.022 -2.471 0.899
C -2.764 -1.800 -0.400
C 0.379 2.571 1.142
H -2.042 0.544 2.027
H -0.969 -2.331 1.419
C -1.835 1.960 0.376
C -0.270 1.781 2.281
H -1.409 4.691 -0.556
C -0.370 4.473 -0.872
H 0.219 0.818 2.396
H -2.892 -2.717 0.170
C 0.027 -1.559 -0.320
H -0.796 2.836 -1.990
H 2.136 -1.385 -0.457
C -0.385 2.129 -0.121
H 1.228 0.939 -0.876
H 1.327 -1.175 -2.007
H 0.838 -3.584 -2.115
H 0.762 -2.115 1.574
H 2.371 -3.798 0.496
H 1.722 -5.141 -0.433
H 3.002 -2.765 -3.033
C 1.615 -3.235 -1.430
C -1.747 1.579 1.867
N 0.566 4.808 0.183
C 0.224 -3.933 0.556
C 2.965 -3.361 -2.120
H 3.766 -3.018 -1.462
H -2.655 -0.952 0.273
H 0.219 -4.526 1.472
H 0.525 5.803 0.362
H -2.362 1.216 -0.222
O -0.081 -0.251 0.212
C 0.159 0.820 -0.687
H -3.638 -1.646 -1.028
C 1.554 -4.094 -0.171
S -1.341 -1.895 -1.502
H -2.415 2.200 2.463
N -0.184 3.079 -1.219
C 1.330 -1.771 -1.092
H 3.171 -4.399 -2.385
H -0.825 4.268 1.701
H -2.366 2.905 0.255
H -0.181 2.317 3.228
H 0.867 4.370 2.202

Harmonic vibrations (cm^-1): 26, 38, 64, 87, 104, 108, 110, 138, 162, 194, 197, 207, 230, 238, 240, 262, 285, 299, 322, 334, 355, 384, 406, 415, 435, 442, 459, 481, 498, 525, 577, 595, 603, 639, 694, 744, 748, 757, 779, 796, 850, 862, 872, 878, 904, 908, 923, 937, 956, 970, 977, 984, 987, 990, 1001, 1006, 1020, 1030, 1046, 1075, 1076, 1104, 1109, 1113, 1118, 1134, 1146, 1170, 1179, 1182, 1186, 1201, 1233, 1241, 1249, 1257, 1265, 1268, 1280, 1283, 1297, 1304, 1311, 1319, 1322, 1339, 1342, 1344, 1349, 1368, 1377, 1381, 1386, 1391, 1405, 1414, 1420, 1438, 1476, 1476, 1480, 1482, 1487, 1490, 1492, 1498, 1499, 1504, 1506, 1506, 1508, 1510, 1516, 1530, 2858, 2922, 3003, 3004, 3010, 3024, 3030, 3034, 3037, 3045, 3046, 3050, 3061, 3064, 3067, 3069, 3074, 3080, 3085, 3086, 3088, 3094, 3099, 3104, 3107, 3127, 3134, 3145, 3513, 3536
Zero-point energy: 1190 kJ/mol
Entropy at 298.15 K (vibrations below 60 cm^-1 counted as 60): 602.3 J/(mol K)
Rotational constants (GHz): 0.586, 0.177, 0.167